## Conformers of CP(C)/C=C/C=C/c1ccco1 (computed, isolated molecules, atoms numbered as in the SMILES, hydrogens last, ±0.4 kJ/mol)

conformer	shape	ΔE (kJ/mol)
1	C1-P2-C4-C5 131°; C4-C5-C6-C7 -180°; C6-C7-C8-C9 -180°	0.0
2	C1-P2-C4-C5 130°; C4-C5-C6-C7 180°; C6-C7-C8-C9 0°	5.2
3	C1-P2-C4-C5 -52°; C4-C5-C6-C7 -180°; C6-C7-C8-C9 -180°	12.1
4	C1-P2-C4-C5 134°; C4-C5-C6-C7 -6°; C6-C7-C8-C9 -180°	13.8
5	C1-P2-C4-C5 50°; C4-C5-C6-C7 -180°; C6-C7-C8-C9 0°	17.0